**Enthalpies of isomers, computed (isolated molecules, 298.15 K)**

C10H16BN5O4S2 (±0.3 kcal/mol)

isomer: enthalpy above the lowest of these (kcal/mol)
- CO[C@@H](B(O)O)[C@@H](Oc1c[nH]nn1)SCCSc1ncc[nH]1: 3.7
- CO[C@@H](B(O)O)[C@H](Oc1c[nH]nn1)SCCSc1ncc[nH]1: 0.0

C9H17NO4S (±0.7 kcal/mol)

- CO[C@@H](O)[C@@](C)(O[C@@H]1CCS1)/C(C)=N/O: 80.9
- CO[C@@]1(S(C)(=O)=O)CCCC[C@H](C=O)N1: 42.1
- NS(=O)(=O)[C@@H]1COC[C@@H]2COCCC[C@H]21: 37.8
- COCNS(=O)(=O)[C@@H]1C[C@@H](C)[C@H](C=O)C1: 36.4
- NS(=O)(=O)[C@@H]1CCC[C@@]2([C@@H](O)CO)C[C@@H]12: 33.8
- CS(=O)(=O)[C@@H]1C[C@H](CN)CC[C@H]1C(=O)O: 4.7
- CS(=O)(=O)[C@@H]1CC[C@@H](C(N)=O)[C@H](CO)C1: 4.1
- CC(=O)N[C@@H]1CCC[C@@H](OS(C)(=O)=O)C1: 0.0